## Acidities, computed (gas phase, 298.15 K, from a machine-learned potential, ±0.6 kcal/mol)

### CCOC1Cc2nc(C)nnc2C1NC

ion formed: atom | deprotonation enthalpy (kcal/mol)
- CCOC1Cc2nc(C)nnc2C1[N-]C: N | 371.3

### CCOC1Cc2nonc2C1C(C)=O

- CCOC1Cc2nonc2[C-]1C(C)=O: C | 332.6
- [CH2-]C(=O)C1c2nonc2CC1OCC: C | 351.3

### CCOC1NC(CCCl)CCC1C(C)(C)C

- CCOC1[N-]C(CCCl)CCC1C(C)(C)C: N | 373.1